A distorted molecule: computed positions (pm), displacements from the relaxed shape (pm), forces (nN, ±0.014) and work on the way back, half of force times distance (zJ); atoms in the order of the SMILES, hydrogens last

O=C(O)Cc1cccc([N+](=O)[O-])c1:

Positions:
O1 56.6 -77.4 -342.3
C2 -33.8 -14.3 -299.8
O3 -67.0 94.9 -309.6
C4 -108.3 -75.6 -165.7
C5 -15.6 -47.2 -21.1
C6 93.4 -102.0 -8.3
C7 168.9 -71.8 96.8
C8 113.3 20.4 221.8
C9 0.1 48.2 175.2
N10 -65.5 144.6 281.1
O11 -188.1 188.6 249.1
O12 -5.1 163.3 381.3
C13 -81.3 20.9 70.3
H14 2.1 124.4 -387.9
H15 -103.7 -191.1 -173.6
H16 -192.6 -47.1 -158.9
H17 156.2 -167.7 -77.7
H18 263.0 -117.7 124.5
H19 160.7 31.0 307.3
H20 -183.9 73.1 51.6

Displacements:
O1 -11.4 1.5 -5.9
C2 -10.7 11.6 -21.3
O3 1.8 -1.8 0.2
C4 -12.0 9.4 -5.0
C5 7.2 4.8 11.9
C6 -11.4 2.0 1.8
C7 -5.0 1.9 -9.7
C8 -3.5 11.5 19.2
C9 9.7 -11.2 -2.8
N10 6.1 -2.2 2.5
O11 -3.9 -0.1 -6.5
O12 1.9 -9.0 2.2
C13 -0.7 -10.2 8.0
H14 15.9 -4.6 -5.6
H15 -4.1 1.7 1.7
H16 5.1 -1.2 -1.9
H17 6.3 0.1 7.2
H18 -9.4 -3.0 1.5
H19 -7.0 -2.9 13.0
H20 -5.2 -0.6 3.4

Forces:
O1 3.359 -1.131 -4.051
C2 1.249 -21.920 13.332
O3 -1.320 22.293 -9.286
C4 21.214 -9.187 -0.779
C5 -19.918 3.243 -13.088
C6 18.817 -9.029 -1.113
C7 2.422 2.957 11.203
C8 8.062 -10.305 -13.295
C9 -10.616 8.232 6.181
N10 -8.377 0.168 -4.824
O11 6.777 -1.575 2.734
O12 -0.054 1.534 2.078
C13 -4.255 4.048 -0.572
H14 -3.469 0.389 3.218
H15 -0.346 3.096 -0.153
H16 -17.647 6.354 2.141
H17 -2.925 1.470 0.470
H18 0.155 -0.134 -1.062
H19 3.194 1.332 5.636
H20 3.676 -1.835 1.230

Work:
O1 8
C2 276
O3 22
C4 169
C5 142
C6 117
C7 58
C8 201
C9 106
N10 32
O11 22
O12 5
C13 21
H14 37
H15 -3
H16 51
H17 7
H18 1
H19 -24
H20 7

Sum of the work: 1256 zJ. Energy above the relaxed shape: 1262 zJ